Computed vibrations (gas phase, harmonic)

C[C@@H]1[C@@H](Cl)[C@H](C(C)(C)C)C[C@@H]1NC(N)=O, C11H21ClN2O:

Frequencies (harmonic, cm-1): 50, 55, 68, 77, 98, 161, 194, 210, 222, 234, 242, 266, 276, 285, 303, 318, 340, 356, 366, 384, 391, 438, 478, 501, 509, 524, 563, 574, 647, 712, 746, 783, 829, 846, 890, 933, 944, 950, 953, 962, 980, 1006, 1035, 1050, 1057, 1073, 1089, 1113, 1139, 1152, 1154, 1218, 1230, 1251, 1265, 1268, 1283, 1299, 1315, 1322, 1329, 1346, 1378, 1390, 1402, 1404, 1406, 1422, 1432, 1486, 1489, 1495, 1497, 1500, 1509, 1515, 1518, 1526, 1558, 1638, 1777, 3019, 3027, 3028, 3031, 3040, 3044, 3070, 3073, 3092, 3101, 3103, 3107, 3109, 3112, 3117, 3120, 3126, 3134, 3578, 3628, 3694
Zero-point energy: 199.2 kcal/mol
Entropy at 298.15 K (vibrations below 60 cm^-1 counted as 60): 538.6 J/(mol K)
Rotational constants (GHz): 0.732, 0.377, 0.296

C[C@@H]1[C@@H](Cl)[C@H](C(C)(C)C)C[C@H]1NC(N)=O, C11H21ClN2O:

Frequencies (harmonic, cm-1): 35, 49, 59, 70, 94, 154, 176, 199, 216, 226, 232, 258, 273, 280, 289, 313, 316, 370, 386, 394, 404, 443, 468, 505, 512, 525, 542, 579, 620, 701, 746, 782, 825, 863, 890, 939, 949, 952, 961, 962, 998, 1018, 1029, 1034, 1076, 1087, 1103, 1130, 1155, 1165, 1184, 1208, 1221, 1251, 1253, 1270, 1287, 1299, 1305, 1329, 1344, 1350, 1374, 1392, 1405, 1408, 1416, 1418, 1435, 1487, 1489, 1492, 1499, 1503, 1506, 1516, 1519, 1524, 1544, 1636, 1778, 3007, 3026, 3027, 3031, 3034, 3038, 3058, 3077, 3087, 3099, 3100, 3105, 3107, 3109, 3110, 3112, 3123, 3126, 3582, 3600, 3698
Zero-point energy: 199.1 kcal/mol
Entropy at 298.15 K (vibrations below 60 cm^-1 counted as 60): 544.3 J/(mol K)
Rotational constants (GHz): 0.727, 0.352, 0.267

C[C@@H]1[C@H](Cl)[C@@H](C(C)(C)C)C[C@@H]1NC(N)=O, C11H21ClN2O:

Frequencies (harmonic, cm-1): 31, 53, 71, 81, 95, 157, 183, 192, 205, 219, 227, 239, 259, 275, 281, 314, 345, 386, 390, 394, 418, 459, 470, 502, 508, 542, 563, 634, 655, 668, 772, 788, 794, 870, 890, 931, 939, 948, 952, 961, 986, 996, 1027, 1037, 1050, 1066, 1096, 1104, 1132, 1158, 1169, 1211, 1236, 1246, 1259, 1269, 1286, 1300, 1324, 1330, 1337, 1347, 1369, 1385, 1404, 1406, 1409, 1422, 1433, 1486, 1489, 1490, 1499, 1500, 1505, 1514, 1516, 1523, 1555, 1637, 1772, 3012, 3026, 3028, 3032, 3046, 3049, 3057, 3099, 3101, 3104, 3106, 3108, 3109, 3113, 3116, 3127, 3129, 3140, 3581, 3593, 3699
Zero-point energy: 199.2 kcal/mol
Entropy at 298.15 K (vibrations below 60 cm^-1 counted as 60): 540.8 J/(mol K)
Rotational constants (GHz): 0.705, 0.375, 0.319

C[C@@H]1[C@@H](NN)C[C@@H](C(F)F)C[C@@H]2CCN[C@]21N(C)C, C13H26F2N4:

Frequencies (harmonic, cm-1): 46, 61, 81, 97, 102, 116, 138, 169, 177, 201, 207, 224, 236, 249, 271, 282, 301, 321, 327, 343, 349, 356, 362, 410, 437, 458, 505, 520, 527, 538, 562, 587, 608, 629, 695, 711, 786, 804, 846, 869, 898, 926, 943, 952, 953, 968, 984, 1008, 1024, 1040, 1059, 1065, 1082, 1087, 1101, 1105, 1110, 1118, 1134, 1146, 1160, 1169, 1179, 1182, 1185, 1194, 1212, 1231, 1240, 1252, 1276, 1281, 1289, 1299, 1321, 1329, 1338, 1348, 1364, 1367, 1381, 1387, 1393, 1396, 1412, 1427, 1430, 1433, 1433, 1461, 1470, 1488, 1491, 1494, 1498, 1505, 1508, 1516, 1521, 1528, 1534, 1540, 1684, 2976, 2981, 2994, 2998, 3026, 3028, 3033, 3041, 3058, 3066, 3072, 3075, 3078, 3084, 3090, 3091, 3095, 3117, 3129, 3134, 3166, 3170, 3441, 3502, 3562, 3593
Zero-point energy: 253.0 kcal/mol
Entropy at 298.15 K (vibrations below 60 cm^-1 counted as 60): 581.5 J/(mol K)
Rotational constants (GHz): 0.461, 0.317, 0.243

C[C@@H]1[C@H](NN)C[C@@H](C(F)F)C[C@H]2CCN[C@@]21N(C)C, C13H26F2N4:

Frequencies (harmonic, cm-1): 56, 72, 83, 98, 117, 123, 150, 159, 177, 184, 221, 223, 253, 256, 264, 293, 312, 317, 324, 330, 342, 359, 380, 401, 412, 442, 462, 492, 525, 546, 571, 607, 632, 664, 676, 712, 778, 817, 836, 860, 861, 909, 929, 943, 956, 971, 997, 1006, 1034, 1054, 1057, 1068, 1071, 1082, 1087, 1110, 1115, 1116, 1126, 1146, 1162, 1170, 1176, 1186, 1200, 1212, 1225, 1250, 1262, 1266, 1281, 1284, 1291, 1301, 1312, 1326, 1334, 1344, 1358, 1366, 1382, 1392, 1395, 1407, 1413, 1416, 1435, 1443, 1448, 1460, 1478, 1490, 1494, 1502, 1507, 1510, 1512, 1516, 1520, 1525, 1527, 1552, 1685, 2944, 2969, 2980, 3016, 3017, 3034, 3050, 3057, 3057, 3060, 3068, 3081, 3081, 3085, 3096, 3104, 3111, 3128, 3134, 3138, 3147, 3175, 3428, 3504, 3562, 3569
Zero-point energy: 253.1 kcal/mol
Entropy at 298.15 K (vibrations below 60 cm^-1 counted as 60): 577.3 J/(mol K)
Rotational constants (GHz): 0.482, 0.347, 0.272

C[C@@H]1[C@@H](NO)[C@@]2(C(F)(F)F)CS[C@@]2(F)C[C@]1(C)C(N)=O, C11H16F4N2O2S:

Frequencies (harmonic, cm-1): 50, 66, 73, 87, 110, 121, 161, 171, 182, 212, 226, 236, 244, 280, 287, 294, 301, 313, 326, 335, 352, 354, 364, 378, 396, 406, 440, 462, 484, 533, 548, 566, 586, 614, 622, 635, 683, 732, 756, 768, 780, 808, 845, 883, 893, 923, 950, 975, 996, 1018, 1046, 1060, 1075, 1084, 1097, 1108, 1137, 1168, 1173, 1176, 1192, 1209, 1225, 1228, 1249, 1264, 1284, 1311, 1331, 1349, 1366, 1369, 1396, 1400, 1407, 1418, 1420, 1487, 1500, 1509, 1511, 1518, 1521, 1529, 1625, 1741, 3029, 3038, 3049, 3054, 3066, 3100, 3104, 3105, 3111, 3130, 3131, 3176, 3502, 3612, 3756, 3820
Zero-point energy: 176.0 kcal/mol
Entropy at 298.15 K (vibrations below 60 cm^-1 counted as 60): 584.9 J/(mol K)
Rotational constants (GHz): 0.475, 0.281, 0.249